## Computed conformers (isolated molecules, atoms numbered as in the SMILES, hydrogens last, machine-learned potential, ±0.004 eV)

### CC(=O)c1cccnc1B(O)O

conformer: shape | ΔE (eV)
- 1: C1-C2-C4-C5 -11°; N8-C9-B10-O11 5°; C9-B10-O11-H19 -2°; C9-B10-O12-H20 1°; hydrogen bond O11-H···N8 2.02 Å; hydrogen bond O12-H···O3 1.70 Å | 0.000
- 2: C1-C2-C4-C5 -115°; N8-C9-B10-O11 4°; C9-B10-O11-H19 0°; C9-B10-O12-H20 177°; hydrogen bond O11-H···N8 2.15 Å | 0.049
- 3: C1-C2-C4-C5 -28°; N8-C9-B10-O11 30°; C9-B10-O11-H19 -179°; C9-B10-O12-H20 -9°; hydrogen bond O12-H···O3 1.75 Å | 0.158

### CC(=O)c1cccnc1[N+](=O)[O-]

- 1: C1-C2-C4-C5 -158°; N8-C9-N10-O11 72° | 0.000
- 2: C1-C2-C4-C5 -38°; N8-C9-N10-O11 119° | 0.068

### CC(=O)c1ncccc1-c1ccc([N+](=O)[O-])cc1

- 1: C1-C2-C4-N5 -21°; C8-C9-C10-C11 118°; C12-C13-N14-O15 -1° | 0.000
- 2: C1-C2-C4-N5 -6°; C8-C9-C10-C11 93°; C12-C13-N14-O15 -2° | 0.015

### CC(=O)c1ncccc1F

- 1: C1-C2-C4-N5 0° | 0.000
- 2: C1-C2-C4-N5 -152° | 0.125

### CC(=O)c1ncccc1P(C)C

- 1: C1-C2-C4-N5 12°; C8-C9-P10-C11 3° | 0.000
- 2: C1-C2-C4-N5 -41°; C8-C9-P10-C11 146° | 0.160

### CC(C)(C)c1ccccn1 (2-tert-butylpyridine)

- 1: C1-C2-C5-C6 0° | 0.000
- 2: C1-C2-C5-C6 180° | 0.038